# Reaction enthalpies from bond strengths (calculated, gas phase, 298.15 K, bond dissociation enthalpies in kcal/mol, ±0.5 kcal/mol)

OCc1cscc1F + ClCl (chlorine) -> OCCl + Fc1cscc1Cl; broken C-C in OCc1cscc1F 103.4, Cl-Cl in ClCl (chlorine) 57.8; formed C-Cl in OCCl 83.2, C-Cl in Fc1cscc1Cl 97.8; ΔH 161.2 - 181.0 = -19.8 kcal/mol

Oc1cscc1C(F)(F)F + Br (hydrogen bromide) -> Oc1cscc1Br + FC(F)F (fluoroform); broken C-C in Oc1cscc1C(F)(F)F 112.5, Br-H in Br (hydrogen bromide) 87.2; formed C-Br in Oc1cscc1Br 85.5, C-H in FC(F)F (fluoroform) 106.6; ΔH 199.7 - 192.1 = 7.6 kcal/mol